Computed reaction enthalpies from bond strengths (isolated molecules, 298.15 K, bond dissociation enthalpies in kJ/mol, machine-learned potential, ±2 kJ/mol)

O=C(O)C1CCCC([N+](=O)[O-])N1 + methane (C) -> CC1CCCC(C(=O)O)N1 + O=[NH+][O-]
Broken: C-N in O=C(O)C1CCCC([N+](=O)[O-])N1 247.5, C-H in methane (C) 438.0
Formed: C-C in CC1CCCC(C(=O)O)N1 351.6, N-H in O=[NH+][O-] 294.5
ΔH = 685.5 - 646.1 = 39.4 kJ/mol

O=CC1CCCC(Br)N1 + bromine (BrBr) -> BrC1CCCC(Br)N1 + O=CBr
Broken: C-C in O=CC1CCCC(Br)N1 325.3, Br-Br in bromine (BrBr) 192.5
Formed: C-Br in BrC1CCCC(Br)N1 274.3, C-Br in O=CBr 283.1
ΔH = 517.8 - 557.4 = -39.6 kJ/mol

O=CC1CCCC(C2CC2)N1 + ammonia (N) -> aminocyclopropane (NC1CC1) + O=CC1CCCCN1
Broken: C-C in O=CC1CCCC(C2CC2)N1 395.0, N-H in ammonia (N) 448.6
Formed: C-N in aminocyclopropane (NC1CC1) 400.2, C-H in O=CC1CCCCN1 386.8
ΔH = 843.6 - 787.0 = 56.6 kJ/mol